## Conformers, computed (isolated molecules, atoms numbered as in the SMILES, hydrogens last, ±0.004 eV)

### C=C(C)C1=CCC[C@H]1F

conformer	shape	ΔE (eV)
1	C1-C2-C4-C5 -174°	0.000
2	C1-C2-C4-C5 40°	0.106

### O=C(Oc1ccsc1)c1ccccc1

conformer	shape	ΔE (eV)
1	O1-C2-O3-C4 -1°; C2-O3-C4-C5 -179°; O1-C2-C9-C10 -1°	0.000
2	O1-C2-O3-C4 2°; C2-O3-C4-C5 53°; O1-C2-C9-C10 2°	0.030

### OCCc1cccc(COC(F)(F)F)c1

conformer	shape	ΔE (eV)
1	H16-O1-C2-C3 -63°; O1-C2-C3-C4 62°; C2-C3-C4-C5 -94°; C7-C8-C9-O10 93°; C8-C9-O10-C11 -179°	0.000
2	H16-O1-C2-C3 63°; O1-C2-C3-C4 -62°; C2-C3-C4-C5 94°; C7-C8-C9-O10 -130°; C8-C9-O10-C11 -179°	0.003
3	H16-O1-C2-C3 60°; O1-C2-C3-C4 -62°; C2-C3-C4-C5 -81°; C7-C8-C9-O10 -88°; C8-C9-O10-C11 179°	0.005
4	H16-O1-C2-C3 65°; O1-C2-C3-C4 -63°; C2-C3-C4-C5 -89°; C7-C8-C9-O10 64°; C8-C9-O10-C11 87°	0.011
5	H16-O1-C2-C3 -62°; O1-C2-C3-C4 63°; C2-C3-C4-C5 82°; C7-C8-C9-O10 -120°; C8-C9-O10-C11 94°	0.024

### Nc1ncc(O)c(Nc2cc(NO)c(C=O)cc2Br)n1

conformer	shape	ΔE (eV)
1	H21-N1-C2-N3 -19°; C4-C5-O6-H24 -3°; C5-C7-N8-C9 -179°; C7-N8-C9-C10 -4°; C10-C11-N12-O13 26°; hydrogen bond N12-H···O16 1.97 Å	0.000
2	H21-N1-C2-N3 -162°; C4-C5-O6-H24 174°; C5-C7-N8-C9 -63°; C7-N8-C9-C10 6°; C10-C11-N12-O13 27°; hydrogen bond N12-H···O16 1.97 Å	0.134
3	H21-N1-C2-N3 -19°; C4-C5-O6-H24 168°; C5-C7-N8-C9 -60°; C7-N8-C9-C10 4°; C10-C11-N12-O13 17°; hydrogen bond N12-H···O16 1.95 Å	0.206
4	H21-N1-C2-N3 163°; C4-C5-O6-H24 -166°; C5-C7-N8-C9 63°; C7-N8-C9-C10 -7°; C10-C11-N12-O13 -132°; hydrogen bond O13-H···O16 1.79 Å	0.272

### C=C[C@H](CC(C)=O)O/C=C/[SiH3]

conformer	shape	ΔE (eV)
1	C1-C2-C3-C4 109°; C2-C3-C4-C5 68°; C3-C4-C5-C6 -172°; C2-C3-O8-C9 -81°; C3-O8-C9-C10 5°	0.000
2	C1-C2-C3-C4 -97°; C2-C3-C4-C5 75°; C3-C4-C5-C6 -159°; C2-C3-O8-C9 -74°; C3-O8-C9-C10 0°	0.010
3	C1-C2-C3-C4 119°; C2-C3-C4-C5 72°; C3-C4-C5-C6 -169°; C2-C3-O8-C9 -159°; C3-O8-C9-C10 1°	0.014
4	C1-C2-C3-C4 -103°; C2-C3-C4-C5 80°; C3-C4-C5-C6 -152°; C2-C3-O8-C9 -161°; C3-O8-C9-C10 2°	0.020
5	C1-C2-C3-C4 -13°; C2-C3-C4-C5 84°; C3-C4-C5-C6 -156°; C2-C3-O8-C9 -158°; C3-O8-C9-C10 1°	0.053

### C=C[C@H](CC(C)=O)O/C=C\[SiH3]

conformer	shape	ΔE (eV)
1	C1-C2-C3-C4 -110°; C2-C3-C4-C5 75°; C3-C4-C5-C6 -161°; C2-C3-O8-C9 -68°; C3-O8-C9-C10 179°	0.000
2	C1-C2-C3-C4 118°; C2-C3-C4-C5 69°; C3-C4-C5-C6 -169°; C2-C3-O8-C9 -158°; C3-O8-C9-C10 -161°	0.016
3	C1-C2-C3-C4 119°; C2-C3-C4-C5 -50°; C3-C4-C5-C6 -67°; C2-C3-O8-C9 -79°; C3-O8-C9-C10 169°	0.024
4	C1-C2-C3-C4 -119°; C2-C3-C4-C5 -175°; C3-C4-C5-C6 -42°; C2-C3-O8-C9 -71°; C3-O8-C9-C10 -165°	0.027
5	C1-C2-C3-C4 -103°; C2-C3-C4-C5 73°; C3-C4-C5-C6 -150°; C2-C3-O8-C9 -161°; C3-O8-C9-C10 -162°	0.040